A distorted molecule: computed positions (Å) and forces (eV/Å, ±0.009); atoms in the order of the SMILES, hydrogens last

CC(C)CC(=O)/N=C\CO:

Energy above the relaxed shape: 6.87 eV

Positions:
C1 1.33 1.62 -1.63
C2 1.64 0.73 -0.48
C3 3.03 0.42 -0.11
C4 0.64 -0.49 -0.39
C5 -0.88 0.12 -0.46
O6 -1.47 -0.36 -1.42
N7 -1.46 0.58 0.70
C8 -2.06 0.08 1.53
C9 -2.64 -1.19 1.55
O10 -2.38 -2.09 0.75
H11 0.33 1.88 -1.74
H12 1.60 0.84 -2.45
H13 2.11 2.27 -1.72
H14 1.20 1.47 0.48
H15 3.12 -0.39 -1.00
H16 3.54 1.22 -0.16
H17 3.11 -0.49 0.72
H18 0.81 -0.82 0.60
H19 0.66 -1.11 -1.09
H20 -2.62 0.83 2.19
H21 -3.92 -1.13 1.40
H22 -2.73 -1.59 2.51
H23 -2.28 -1.96 -0.19

Forces:
C1 2.53 -4.99 -2.13
C2 -4.73 2.13 5.48
C3 -4.47 -11.18 -1.61
C4 -0.96 9.42 5.45
C5 2.13 -4.92 0.74
O6 -1.19 1.60 -0.28
N7 8.23 6.39 -10.43
C8 -8.07 -0.41 8.58
C9 -7.57 1.93 3.93
O10 4.02 -7.86 -5.73
H11 -1.35 0.93 -0.06
H12 -0.82 1.48 0.22
H13 1.01 2.47 -0.29
H14 0.99 -1.93 -1.88
H15 1.53 1.94 1.02
H16 4.76 5.14 0.13
H17 0.02 3.34 -1.22
H18 -0.12 -1.19 1.08
H19 0.49 -5.28 -5.80
H20 0.89 -1.19 0.33
H21 2.34 1.63 0.76
H22 0.52 -0.35 1.63
H23 -0.19 0.90 0.08